Computed positions (Å) and forces (eV/Å, ±0.009), distorted molecules. Atoms in the order of the SMILES, hydrogens last

NC(=O)[C@@H]1O[C@@H]1CCO:

Energy above the relaxed shape: 0.36 eV

atom,x (Å),y (Å),z (Å),Fx (eV/Å),Fy (eV/Å),Fz (eV/Å)
N1,0.62,0.82,2.19,-0.77,-0.15,1.06
C2,0.79,1.27,0.95,0.69,-0.42,-1.59
O3,1.88,1.38,0.40,-0.31,0.28,0.25
C4,-0.46,1.50,0.12,1.00,-2.59,1.78
O5,-1.65,1.04,0.70,-0.91,-0.18,-0.29
C6,-1.17,0.34,-0.48,-0.04,1.87,-0.25
C7,-0.77,-1.05,-0.35,0.82,-2.66,0.34
C8,0.28,-1.51,-1.40,-0.22,3.16,-1.65
O9,1.62,-1.15,-1.09,-0.69,-0.78,-0.01
H10,1.39,0.56,2.78,0.15,0.12,-0.27
H11,-0.32,0.70,2.55,0.14,0.06,-0.16
H12,-0.46,2.42,-0.33,-0.25,2.12,-1.22
H13,-1.71,0.59,-1.40,-0.04,-0.09,0.42
H14,-0.30,-1.29,0.61,-0.30,0.33,-0.04
H15,-1.64,-1.73,-0.44,0.32,0.57,0.04
H16,0.26,-2.54,-1.60,-0.03,-1.57,0.24
H17,-0.01,-1.04,-2.41,0.30,-0.57,1.23
H18,1.66,-0.21,-0.93,0.15,0.48,0.14

O=C(CS)Cc1ccc(Cl)cc1:

Energy above the relaxed shape: 0.29 eV

atom,x (Å),y (Å),z (Å),Fx (eV/Å),Fy (eV/Å),Fz (eV/Å)
O1,-1.48,0.03,-2.57,-1.11,-0.36,-0.80
C2,-0.43,0.12,-1.99,0.26,1.13,0.96
C3,0.70,-0.81,-2.25,0.71,0.57,-0.30
S4,1.94,0.08,-3.29,0.33,-0.43,1.06
C5,-0.24,1.21,-0.93,-0.60,-0.38,0.77
C6,-0.26,0.56,0.47,0.14,0.42,-1.68
C7,0.89,0.53,1.20,2.20,0.77,0.92
C8,0.91,-0.06,2.49,-0.01,0.45,-1.39
C9,-0.24,-0.66,2.92,-0.38,-0.27,0.40
Cl10,-0.28,-1.42,4.46,0.05,-0.20,0.48
C11,-1.42,-0.67,2.16,0.59,-0.33,0.97
C12,-1.40,-0.08,0.95,-1.83,0.73,-2.01
H13,1.21,-1.03,-1.33,0.27,-0.15,0.26
H14,0.37,-1.71,-2.73,-0.14,-0.35,-0.23
H15,1.16,0.23,-4.33,-0.62,0.11,-0.78
H16,-1.06,1.96,-1.00,0.25,-0.51,-0.19
H17,0.69,1.74,-1.06,0.39,0.05,-0.10
H18,1.84,1.05,0.85,-1.57,-0.87,0.41
H19,1.82,-0.04,3.06,0.12,-0.13,0.35
H20,-2.30,-1.13,2.55,-0.26,-0.22,0.19
H21,-2.34,-0.06,0.33,1.22,-0.05,0.72

C=C[C@H](C[C@H](C=C)C(=O)O)OC(C)=O:

Energy above the relaxed shape: 0.43 eV

atom,x (Å),y (Å),z (Å),Fx (eV/Å),Fy (eV/Å),Fz (eV/Å)
C1,-0.68,-0.07,-3.40,0.12,-0.54,0.99
C2,-0.45,0.66,-2.30,-0.13,1.25,-1.52
C3,-0.18,0.15,-0.93,-1.46,-1.28,-1.14
C4,-1.10,0.80,0.08,-0.78,-2.46,0.03
C5,-0.88,0.18,1.48,-2.43,0.84,0.23
C6,-1.33,-1.24,1.55,2.65,-1.42,0.18
C7,-0.40,-2.23,1.66,-1.64,0.38,-0.36
C8,-1.73,1.00,2.46,3.54,0.36,-1.28
O9,-2.85,0.85,2.73,-3.80,-0.92,0.70
O10,-1.03,2.03,2.96,0.67,0.42,0.11
O11,1.13,0.45,-0.57,1.70,0.45,0.76
C12,2.10,-0.40,-0.95,0.07,-1.28,-1.14
C13,3.46,0.08,-0.56,0.00,0.44,1.07
O14,1.91,-1.43,-1.57,-0.12,1.12,0.77
H15,-0.67,-1.16,-3.32,-0.06,0.35,-0.18
H16,-0.87,0.37,-4.37,0.07,0.05,0.15
H17,-0.41,1.77,-2.44,-0.04,-0.81,0.39
H18,-0.30,-0.96,-0.96,-0.01,0.69,0.24
H19,-2.15,0.64,-0.25,0.48,-0.05,0.23
H20,-0.95,1.83,0.10,0.50,2.10,0.07
H21,0.12,0.32,1.76,1.31,-0.09,0.26
H22,-2.36,-1.48,1.49,-0.71,0.06,-0.06
H23,0.66,-2.04,1.70,-0.05,0.05,0.06
H24,-0.74,-3.28,1.65,0.30,0.45,0.12
H25,-1.64,2.53,3.51,-0.05,0.06,0.08
H26,4.21,-0.67,-0.79,-0.10,0.03,-0.13
H27,3.70,1.03,-1.04,-0.06,-0.15,-0.11
H28,3.47,0.28,0.53,0.02,-0.12,-0.51